Tautomers, computed (gas phase, 298.15 K, ±0.014 to 0.04 eV):

{"tautomer_a": "NN=c1cns[nH]1", "tautomer_b": "NNc1cnsn1", "delta_h_a_to_b_ev": -0.677, "delta_g_a_to_b_ev": -0.679}
{"tautomer_a": "N=NC1=CNSN1", "tautomer_b": "NNc1cnsn1", "delta_h_a_to_b_ev": -1.789, "delta_g_a_to_b_ev": -1.790}
{"tautomer_a": "NN=c1[nH][nH]c2c(F)cncc12", "tautomer_b": "NNc1n[nH]c2c(F)cncc12", "delta_h_a_to_b_ev": -0.462, "delta_g_a_to_b_ev": -0.488}
{"tautomer_a": "NNC1=NN=C2C(F)=CN=CC12", "tautomer_b": "NNc1n[nH]c2c(F)cncc12", "delta_h_a_to_b_ev": -1.737, "delta_g_a_to_b_ev": -1.725}
{"tautomer_a": "NNc1[nH]nc2c(F)cncc12", "tautomer_b": "NNc1n[nH]c2c(F)cncc12", "delta_h_a_to_b_ev": -0.304, "delta_g_a_to_b_ev": -0.321}
{"tautomer_a": "NNc1nnc2c(F)c[nH]cc1-2", "tautomer_b": "NNc1n[nH]c2c(F)cncc12", "delta_h_a_to_b_ev": -0.785, "delta_g_a_to_b_ev": -0.791}
{"tautomer_a": "NN=c1[nH]c(Cl)co1", "tautomer_b": "NNc1nc(Cl)co1", "delta_h_a_to_b_ev": -0.483, "delta_g_a_to_b_ev": -0.458}
{"tautomer_a": "NN=C1NC2=CC(F)(F)CSC2=C(B(O)O)N1", "tautomer_b": "NNc1nc2c(c(B(O)O)n1)SCC(F)(F)C2", "delta_h_a_to_b_ev": -0.526, "delta_g_a_to_b_ev": -0.530}
{"tautomer_a": "NN=c1nc(B(O)O)c2c([nH]1)CC(F)(F)CS2", "tautomer_b": "NNc1nc2c(c(B(O)O)n1)SCC(F)(F)C2", "delta_h_a_to_b_ev": -0.717, "delta_g_a_to_b_ev": -0.743}
{"tautomer_a": "NN=c1nc2c(c(B(O)O)[nH]1)SCC(F)(F)C2", "tautomer_b": "NNc1nc2c(c(B(O)O)n1)SCC(F)(F)C2", "delta_h_a_to_b_ev": -0.470, "delta_g_a_to_b_ev": -0.501}
{"tautomer_a": "NNC1=NC2=CC(F)(F)CSC2=C(B(O)O)N1", "tautomer_b": "NNc1nc2c(c(B(O)O)n1)SCC(F)(F)C2", "delta_h_a_to_b_ev": -0.424, "delta_g_a_to_b_ev": -0.452}
{"tautomer_a": "NNc1[nH]cnc1N", "tautomer_b": "NNc1nc[nH]c1N", "delta_h_a_to_b_ev": -0.003, "delta_g_a_to_b_ev": -0.004}
{"tautomer_a": "NNc1[nH]cnc1NC(=O)C(N)(c1n[nH]nc1Cl)S(N)(=O)=O", "tautomer_b": "NNc1nc[nH]c1NC(=O)C(N)(c1[nH]nnc1Cl)S(N)(=O)=O", "delta_h_a_to_b_ev": 0.040, "delta_g_a_to_b_ev": 0.049}
{"tautomer_a": "NNc1nc[nH]c1N=C(O)C(N)(c1n[nH]nc1Cl)S(N)(=O)=O", "tautomer_b": "NNc1nc[nH]c1NC(=O)C(N)(c1[nH]nnc1Cl)S(N)(=O)=O", "delta_h_a_to_b_ev": -0.356, "delta_g_a_to_b_ev": -0.351}
{"tautomer_a": "NNc1nc[nH]c1N=C(O)C(N)(c1nn[nH]c1Cl)S(N)(=O)=O", "tautomer_b": "NNc1nc[nH]c1NC(=O)C(N)(c1[nH]nnc1Cl)S(N)(=O)=O", "delta_h_a_to_b_ev": -0.465, "delta_g_a_to_b_ev": -0.470}
{"tautomer_a": "NNc1[nH]cnc1NC(=O)C(N)(c1[nH]nnc1Cl)S(N)(=O)=O", "tautomer_b": "NNc1nc[nH]c1NC(=O)C(N)(c1[nH]nnc1Cl)S(N)(=O)=O", "delta_h_a_to_b_ev": -0.038, "delta_g_a_to_b_ev": -0.019}